# Bonds broken and formed, computed (gas phase, 298.15 K, bond dissociation enthalpies in kcal/mol, from a machine-learned potential, ±0.5 kcal/mol)

N#CC(Cl)Cc1ccco1 + ammonia (N) → N#CC(N)Cl + 2-methylfuran (Cc1ccco1); broken C-C in N#CC(Cl)Cc1ccco1 65.9, N-H in ammonia (N) 107.2; formed C-N in N#CC(N)Cl 79.5, C-H in 2-methylfuran (Cc1ccco1) 87.0; ΔH 173.1 - 166.5 = 6.6 kcal/mol